**Calculated bond lengths and angles (gas phase, atoms numbered as in the SMILES, hydrogens last)**

CS(=O)(=O)c1ccc(C=[N+]=[N-])o1:

bond: length (Å)
C1-S2: 1.764
S2=O3: 1.429
S2=O4: 1.431
S2-C5: 1.740
C5:C6: 1.357
C6:C7: 1.425
C7:C8: 1.367
C8-C9: 1.434
C9=N10: 1.304
N10=N11: 1.135
C8:O12: 1.358
O12:C5: 1.368

angle: value (degrees)
C1-S2-O3: 107.6
C1-S2-O4: 108.7
C1-S2-C5: 103.4
O3-S2-O4: 121.3
O3-S2-C5: 108.9
O4-S2-C5: 105.5
S2-C5-C6: 130.9
S2-C5-O12: 118.2
C6-C5-O12: 110.9
C5-C6-C7: 106.1
C6-C7-C8: 106.1
C7-C8-C9: 132.2
C7-C8-O12: 110.7
C9-C8-O12: 117.1

CCc1cnnc2cnccc12:

bond: length (Å)
C1-C2: 1.529
C2-C3: 1.499
C3:C4: 1.374
C4:N5: 1.360
N5:N6: 1.300
N6:C7: 1.361
C7:C8: 1.421
C8:N9: 1.309
N9:C10: 1.365
C10:C11: 1.368
C11:C12: 1.416
C12:C3: 1.413
C12:C7: 1.406

angle: value (degrees)
C1-C2-C3: 111.7
C2-C3-C4: 121.8
C2-C3-C12: 122.7
C4-C3-C12: 115.5
C3-C4-N5: 125.4
C4-N5-N6: 119.7
N5-N6-C7: 118.9
N6-C7-C8: 117.2
N6-C7-C12: 124.0
C8-C7-C12: 118.8
C7-C8-N9: 123.5
C8-N9-C10: 117.2
N9-C10-C11: 124.4
C10-C11-C12: 118.8